**Reaction thermochemistry (calculated, gas phase, 298.15 K, from a machine-learned potential, ±2 kJ/mol)**

reaction	reaction enthalpy (kJ/mol)
COC(=O)CNCF + ClCl (chlorine) → COC(=O)CNC(F)Cl + Cl (hydrogen chloride)	-127.3
COC(=O)CNCF + ClCl (chlorine) → O=C(CNCF)OCCl + Cl (hydrogen chloride)	-111.3
COC(=O)CNCF + O (water) → CO (methanol) + O=C(O)CNCF	19.4
COC(=O)CNCF + C (methane) → CCNCF + COC=O (methyl formate)	32.7